Deprotonation enthalpies, computed (isolated molecules, 298.15 K, from a machine-learned potential, ±0.02 eV)

CC(C)c1cccc(NCCN)c1:

ion formed: atom | deprotonation enthalpy (eV)
CC(C)c1cccc([N-]CCN)c1: N | 15.625
CC(C)c1cccc(NCC[NH-])c1: N | 16.573

OCCCOB(O)O:

[O-]B(O)OCCCO: O | 15.159

CSc1cccc2cc(C(C)=O)[nH]c12:

CSc1cccc2cc(C(C)=O)[n-]c12: N | 14.844
[CH2-]C(=O)c1cc2cccc(SC)c2[nH]1: C | 15.374

CNC1CC1OC:

C[N-]C1CC1OC: N | 16.762

O=C(O)CC=CC=Nc1ccc(Cl)cc1:

O=C(O)[CH-]C=CC=Nc1ccc(Cl)cc1: C | 14.389
O=C([O-])CC=CC=Nc1ccc(Cl)cc1: O | 14.486

CS(=O)(=O)C1CCN(O)C1:

CS(=O)(=O)C1CCN([O-])C1: O | 15.522
[CH2-]S(=O)(=O)C1CCN(O)C1: C | 15.746
CS(=O)(=O)[C-]1CCN(O)C1: C | 15.889